Isomers (computed, gas phase, 298.15 K, machine-learned potential, ±1.7 kJ/mol)

C5H13BN2O3:

| isomer | ΔH relative to the lowest isomer listed (kJ/mol) |
| --- | --- |
| CN(C)CN(C=O)CB(O)O | 1.2 |
| OB(O)CN[C@H]1CNCOC1 | 61.3 |
| CN(C)CC(=N)OCB(O)O | 60.9 |
| C[C@H]1NC[C@@](N)(B(O)O)[C@@H]1O | 0.0 |

C18H23N3O2S:

| isomer | ΔH relative to the lowest isomer listed (kJ/mol) |
| --- | --- |
| NS(=O)(=O)[C@@H]1CC[C@@H](Cc2cccc(/C=N/c3cc[nH]c3)c2)CC1 | 0.0 |
| NS(=O)(=O)[C@@H]1CC[C@H](Cc2cccc(/C=N/c3cc[nH]c3)c2)CC1 | 6.6 |
| NS(=O)(=O)[C@@H]1CC[C@@H](Cc2cccc(/C=N\c3cc[nH]c3)c2)CC1 | 16.1 |